Effects of one substituent, computed (isolated molecules, 298.15 K, ±0.02 eV)

Bond dissociation enthalpy

substituent,molecule,product,bond dissociation enthalpy (eV)
amino,NC(N)C(=O)NCC1CC1,[NH2] + N[CH]C(=O)NCC1CC1,3.230
benzyl,NC(Cc1ccccc1)C(=O)NCC1CC1,[NH2] + O=C([CH]Cc1ccccc1)NCC1CC1,3.709
trifluoromethyl,NC(C(=O)NCC1CC1)C(F)(F)F,[NH2] + O=C([CH]C(F)(F)F)NCC1CC1,3.741
acetoxy,CC(=O)OC(N)C(=O)NCC1CC1,CC(=O)O[CH]C(=O)NCC1CC1 + [NH2],3.725
cyano,N#CC(N)C(=O)NCC1CC1,N#C[CH]C(=O)NCC1CC1 + [NH2],3.260

substituent,molecule,product,bond dissociation enthalpy (eV)
trimethylsilyl,C=CC(OC(C)=O)[Si](C)(C)C,C=CC([O])[Si](C)(C)C + C[C]=O,3.815
bromo,C=CC(Br)OC(C)=O,C=CC([O])Br + C[C]=O,4.240
chloro,C=CC(Cl)OC(C)=O,C=CC([O])Cl + C[C]=O,4.261
ethyl,C=CC(CC)OC(C)=O,C=CC([O])CC + C[C]=O,4.358
4-chlorophenyl,C=CC(OC(C)=O)c1ccc(Cl)cc1,C=CC([O])c1ccc(Cl)cc1 + C[C]=O,4.376

Loss of carbon dioxide

substituent,molecule,product,reaction enthalpy (eV)
phenyl,O=C(O)CC(=O)Oc1ccccc1,CC(=O)Oc1ccccc1 + O=C=O,-0.441
isopropenyl,C=C(C)OC(=O)CC(=O)O,C=C(C)OC(C)=O + O=C=O,-0.440
acetoxy,CC(=O)OOC(=O)CC(=O)O,CC(=O)OOC(C)=O + O=C=O,-0.505
trimethylsilyl,C[Si](C)(C)OC(=O)CC(=O)O,CC(=O)O[Si](C)(C)C + O=C=O,-0.434
methylthio,CSOC(=O)CC(=O)O,CSOC(C)=O + O=C=O,-0.444